# Deprotonation enthalpies (computed, isolated molecules, 298.15 K, ±2 kJ/mol)

## CC(C)(C)C1CCC([N+](=O)[O-])CC1

ion formed: atom, deprotonation enthalpy (kJ/mol)
- CC(C)(C)C1CC[C-]([N+](=O)[O-])CC1: C, 1506

## NC(=O)CNC(=O)CCO

- NC(=O)C[N-]C(=O)CCO: N, 1424
- NC(=O)CNC(=O)CC[O-]: O, 1433
- [NH-]C(=O)CNC(=O)CCO: N, 1440
- NC(=O)[CH-]NC(=O)CCO: C, 1498
- NC(=O)CNC(=O)[CH-]CO: C, 1500